Distorted molecules, calculated positions (bohr), displacements from the relaxed shape (bohr), forces (hartree/bohr, ±0.00018) and work on the way back, half of force times distance (hartree). Atoms in the order of the SMILES, hydrogens last

Nc1ccc([C@H](Br)CCl)cc1

atom x y z dx dy dz Fx Fy Fz work
N1 -0.365 1.657 -6.509 0.025 -0.045 -0.007 -0.0253 0.0047 0.0064 0.0004
C2 -0.145 0.903 -4.002 -0.004 -0.004 0.004 -0.0114 -0.0039 0.0057 0.0000
C3 -2.260 0.877 -2.309 -0.026 -0.004 0.083 0.0266 0.0022 -0.0382 0.0019
C4 -1.970 -0.086 0.058 0.045 -0.072 0.002 -0.0309 0.0090 0.0127 0.0010
C5 0.290 -0.941 0.986 -0.001 -0.039 0.013 0.0213 0.0105 -0.0287 0.0004
C6 0.513 -1.770 3.590 -0.072 0.050 -0.031 0.0470 -0.0300 0.0238 0.0028
Br7 -1.230 -5.054 4.090 0.019 -0.019 -0.034 -0.0023 0.0009 0.0007 0.0000
C8 -0.387 -0.079 5.664 0.017 -0.019 0.014 -0.0415 0.0256 -0.0309 0.0008
Cl9 1.385 2.791 5.622 0.035 -0.034 0.021 -0.0011 -0.0005 0.0008 0.0000
C10 2.375 -0.847 -0.673 0.008 0.037 -0.030 0.0008 -0.0134 0.0116 0.0004
C11 2.151 -0.020 -3.188 -0.014 -0.026 -0.086 0.0178 -0.0046 0.0270 0.0012
H12 -1.806 2.890 -6.695 0.006 -0.035 0.113 -0.0001 0.0001 -0.0069 0.0004
H13 1.199 2.349 -7.285 -0.028 0.066 0.030 0.0113 0.0030 -0.0029 0.0001
H14 -4.039 1.556 -3.013 0.002 0.004 0.063 -0.0059 0.0014 0.0015 0.0000
H15 -3.628 -0.073 1.270 0.044 -0.032 0.017 0.0018 -0.0024 -0.0002 -0.0001
H16 2.545 -2.289 4.024 0.001 0.007 0.022 -0.0227 0.0061 -0.0071 0.0001
H17 -0.240 -0.867 7.469 -0.068 0.016 -0.045 0.0062 -0.0138 0.0246 0.0009
H18 -2.449 0.387 5.316 -0.074 -0.026 -0.027 0.0248 -0.0011 0.0062 0.0010
H19 4.157 -1.597 0.096 -0.016 -0.033 0.063 -0.0060 0.0073 -0.0096 0.0004
H20 3.842 0.020 -4.387 0.040 0.019 -0.060 -0.0102 -0.0012 0.0034 0.0003

Sum of the work: 0.0121 hartree. Energy above the relaxed shape: 0.0121 hartree

C=C[C@H](OC(C)=O)S/C=C\[S@@](C)=O

atom x y z dx dy dz Fx Fy Fz work
C1 -5.202 3.175 0.787 0.000 0.000 0.000 0.0004 0.0000 -0.0003 0.0000
C2 -2.810 3.939 0.617 0.000 0.000 0.000 -0.0006 0.0001 0.0000 0.0000
C3 -0.941 2.985 -1.263 0.000 0.000 0.000 0.0008 -0.0003 0.0005 0.0000
O4 -2.139 1.257 -2.926 0.000 0.000 0.000 0.0000 -0.0001 -0.0010 0.0000
C5 -1.077 1.054 -5.262 0.000 0.000 0.000 -0.0001 0.0002 0.0011 0.0000
C6 -2.339 -0.989 -6.751 0.000 0.000 0.000 -0.0001 0.0003 -0.0008 0.0000
O7 0.647 2.352 -5.958 0.000 0.000 0.000 0.0000 0.0000 -0.0004 0.0000
S8 1.812 1.554 0.240 0.000 0.000 0.000 0.0010 -0.0002 -0.0005 0.0000
C9 0.306 -0.723 2.092 0.000 0.000 0.000 0.0035 -0.0027 0.0006 0.0000
C10 1.484 -2.708 3.120 0.000 0.000 0.000 0.0101 -0.0170 -0.0003 0.0000
S11 4.705 -3.792 2.495 0.023 -0.335 0.005 -0.0196 0.3380 -0.0157 0.0569
C12 5.906 -2.360 5.467 0.000 0.000 0.000 -0.0014 -0.0180 -0.0067 0.0000
O13 4.870 -6.249 2.533 0.000 0.000 0.000 0.0130 -0.3016 0.0188 0.0000
H14 -6.441 3.970 2.199 0.000 0.000 0.000 -0.0001 0.0000 0.0002 0.0000
H15 -5.963 1.774 -0.487 0.000 0.000 0.000 0.0001 0.0001 0.0002 0.0000
H16 -2.066 5.343 1.905 0.000 0.000 0.000 0.0001 -0.0001 -0.0001 0.0000
H17 -0.116 4.531 -2.344 0.000 0.000 0.000 -0.0002 0.0001 -0.0001 0.0000
H18 -1.735 -0.875 -8.707 0.000 0.000 0.000 -0.0003 -0.0001 0.0005 0.0000
H19 -4.381 -0.824 -6.606 0.000 0.000 0.000 0.0001 0.0000 -0.0001 0.0000
H20 -1.795 -2.810 -5.966 0.000 0.000 0.000 0.0002 -0.0004 0.0003 0.0000
H21 -1.681 -0.396 2.457 0.000 0.000 0.000 0.0002 0.0006 0.0013 0.0000
H22 0.512 -4.063 4.306 0.000 0.000 0.000 -0.0061 0.0012 0.0013 0.0000
H23 7.922 -2.764 5.464 0.000 0.000 0.000 0.0006 0.0005 0.0026 0.0000
H24 5.578 -0.334 5.618 0.000 0.000 0.000 -0.0031 -0.0023 -0.0059 0.0000
H25 4.969 -3.387 6.980 0.000 0.000 0.000 0.0015 0.0016 0.0047 0.0000

Sum of the work: 0.0569 hartree. Energy above the relaxed shape: 0.0474 hartree

C#C/C=C/C(=O)OC[C@H]1CO1

atom x y z dx dy dz Fx Fy Fz work
C1 4.427 -7.743 -4.903 0.008 0.014 -0.050 0.0169 -0.0666 -0.0542 -0.0010
C2 3.869 -6.113 -3.489 -0.080 -0.110 -0.018 -0.0064 0.0824 0.0611 0.0048
C3 3.565 -3.885 -1.760 0.118 0.075 0.043 -0.0744 -0.0250 -0.0845 0.0071
C4 1.591 -2.219 -2.205 -0.067 0.000 0.023 0.0637 -0.0342 0.0191 0.0019
C5 1.303 -0.182 -0.378 0.021 -0.022 0.003 -0.0638 -0.0083 -0.0907 0.0007
O6 2.370 0.141 1.476 -0.088 0.033 -0.080 0.0632 0.0119 0.0989 0.0065
O7 -0.549 1.331 -1.228 0.015 -0.073 -0.079 -0.0064 0.0366 0.0217 0.0022
C8 -0.967 3.561 0.503 0.110 0.076 -0.014 -0.0295 -0.0653 0.0044 0.0041
C9 -2.603 2.704 2.740 0.060 0.023 0.030 0.0007 0.0012 -0.0012 0.0000
C10 -4.436 4.437 3.892 0.058 -0.006 0.102 -0.0010 0.0027 -0.0308 0.0016
O11 -5.224 2.414 2.235 0.077 0.001 0.028 -0.0028 0.0066 0.0030 0.0001
H12 4.851 -9.309 -6.203 0.026 -0.018 -0.123 -0.0059 0.0205 0.0170 0.0013
H13 4.633 -3.884 -0.167 0.057 -0.077 -0.064 0.0290 0.0062 0.0444 0.0008
H14 0.520 -2.196 -3.892 0.055 0.061 -0.011 -0.0099 -0.0044 -0.0104 0.0003
H15 0.740 4.259 1.182 0.038 -0.028 0.015 0.0323 0.0116 0.0057 -0.0005
H16 -1.930 4.770 -0.724 0.178 -0.070 -0.092 -0.0164 0.0239 -0.0108 0.0018
H17 -1.959 1.199 3.995 -0.084 -0.023 0.087 0.0095 0.0051 -0.0090 0.0008
H18 -5.058 4.362 5.780 -0.050 0.096 0.019 -0.0013 -0.0099 0.0210 0.0002
H19 -4.705 6.276 3.068 -0.009 -0.031 0.099 0.0023 0.0050 -0.0045 0.0003

Sum of the work: 0.0334 hartree. Energy above the relaxed shape: 0.0333 hartree